## Computed bond lengths and angles (isolated molecules, atoms numbered as in the SMILES, hydrogens last)

### C#C[C@H]1CC[C@@H](C(=O)Oc2ccccc2O)C[C@H]1S(C)(=O)=O

bond	length (Å)
C1#C2	1.206
C2-C3	1.466
C3-C4	1.540
C4-C5	1.524
C5-C6	1.524
C6-C7	1.507
C7=O8	1.208
C7-O9	1.342
O9-C10	1.402
C10:C11	1.387
C11:C12	1.387
C12:C13	1.392
C13:C14	1.387
C14:C15	1.394
C15-O16	1.357
C6-C17	1.538
C17-C18	1.522
C18-S19	1.792
S19-C20	1.764
S19=O21	1.435
S19=O22	1.435
C18-C3	1.535
C15:C10	1.395

angle	value (degrees)
C1-C2-C3	177.2
C2-C3-C4	109.9
C2-C3-C18	113.2
C4-C3-C18	107.4
C3-C4-C5	111.7
C4-C5-C6	111.1
C5-C6-C7	111.6
C5-C6-C17	111.3
C7-C6-C17	108.4
C6-C7-O8	125.1
C6-C7-O9	110.5
O8-C7-O9	124.4
C7-O9-C10	121.4
O9-C10-C11	115.1

### C#C[C@H]1CC[C@H](C(C)(C)C)[C@H](CCc2cnsn2)C1

bond	length (Å)
C1#C2	1.206
C2-C3	1.462
C3-C4	1.532
C4-C5	1.525
C5-C6	1.532
C6-C7	1.556
C7-C8	1.530
C7-C9	1.533
C7-C10	1.532
C6-C11	1.545
C11-C12	1.533
C12-C13	1.535
C13-C14	1.495
C14:C15	1.424
C15:N16	1.320
N16:S17	1.628
S17:N18	1.629
C11-C19	1.534
C19-C3	1.533
N18:C14	1.324

angle	value (degrees)
C1-C2-C3	178.7
C2-C3-C4	111.2
C2-C3-C19	111.0
C4-C3-C19	109.7
C3-C4-C5	111.2
C4-C5-C6	111.7
C5-C6-C7	113.3
C5-C6-C11	110.1
C7-C6-C11	117.3
C6-C7-C8	110.7
C6-C7-C9	108.0
C6-C7-C10	113.8
C8-C7-C9	107.3
C8-C7-C10	109.4

### C#C[C@H]1CC[C@@H](C(C)(C)C)[C@@H](CCc2cnsn2)C1

bond	length (Å)
C1#C2	1.207
C2-C3	1.467
C3-C4	1.535
C4-C5	1.524
C5-C6	1.532
C6-C7	1.555
C7-C8	1.533
C7-C9	1.530
C7-C10	1.532
C6-C11	1.545
C11-C12	1.533
C12-C13	1.530
C13-C14	1.497
C14:C15	1.421
C15:N16	1.322
N16:S17	1.625
S17:N18	1.625
C11-C19	1.537
C19-C3	1.536
N18:C14	1.327

angle	value (degrees)
C1-C2-C3	178.1
C2-C3-C4	111.3
C2-C3-C19	113.2
C4-C3-C19	110.0
C3-C4-C5	111.9
C4-C5-C6	111.0
C5-C6-C7	113.5
C5-C6-C11	109.9
C7-C6-C11	117.3
C6-C7-C8	107.9
C6-C7-C9	110.8
C6-C7-C10	113.6
C8-C7-C9	107.2
C8-C7-C10	107.5

### C#C[C@H]1CC[C@H](C(C)(C)C)[C@@H]2[C@H]3CCCC[C@H]3CO[C@H]21

bond	length (Å)
C1#C2	1.206
C2-C3	1.466
C3-C4	1.531
C4-C5	1.521
C5-C6	1.539
C6-C7	1.572
C7-C8	1.537
C7-C9	1.534
C7-C10	1.532
C6-C11	1.558
C11-C12	1.540
C12-C13	1.527
C13-C14	1.531
C14-C15	1.538
C15-C16	1.523
C16-C17	1.529
C17-C18	1.511
C18-O19	1.414
O19-C20	1.427
C20-C3	1.534
C20-C11	1.534
C17-C12	1.552

angle	value (degrees)
C1-C2-C3	178.5
C2-C3-C4	111.0
C2-C3-C20	110.9
C4-C3-C20	110.1
C3-C4-C5	109.9
C4-C5-C6	113.7
C5-C6-C7	115.2
C5-C6-C11	107.2
C7-C6-C11	119.3
C6-C7-C8	109.4
C6-C7-C9	110.3
C6-C7-C10	115.9
C8-C7-C9	105.5
C8-C7-C10	108.2

### C#C[C@H]1CC[C@H](C(C)(C)C)[C@@H]2[C@H]3CCCC[C@H]3CO[C@@H]21

bond	length (Å)
C1#C2	1.206
C2-C3	1.462
C3-C4	1.531
C4-C5	1.522
C5-C6	1.531
C6-C7	1.552
C7-C8	1.531
C7-C9	1.536
C7-C10	1.531
C6-C11	1.556
C11-C12	1.552
C12-C13	1.531
C13-C14	1.532
C14-C15	1.535
C15-C16	1.521
C16-C17	1.535
C17-C18	1.514
C18-O19	1.416
O19-C20	1.418
C20-C3	1.541
C20-C11	1.539
C17-C12	1.554

angle	value (degrees)
C1-C2-C3	177.7
C2-C3-C4	110.9
C2-C3-C20	110.9
C4-C3-C20	110.0
C3-C4-C5	110.9
C4-C5-C6	110.7
C5-C6-C7	113.3
C5-C6-C11	109.9
C7-C6-C11	119.2
C6-C7-C8	110.6
C6-C7-C9	108.4
C6-C7-C10	113.2
C8-C7-C9	105.8
C8-C7-C10	111.4

### C#C[C@H]1CC[C@H](C(C)=O)[C@](CCOC)(Oc2cnncn2)S1

bond	length (Å)
C1#C2	1.205
C2-C3	1.457
C3-C4	1.524
C4-C5	1.520
C5-C6	1.535
C6-C7	1.533
C7-C8	1.504
C7=O9	1.213
C6-C10	1.541
C10-C11	1.539
C11-C12	1.524
C12-O13	1.410
O13-C14	1.414
C10-O15	1.450
O15-C16	1.337
C16:C17	1.410
C17:N18	1.315
N18:N19	1.346
N19:C20	1.319
C20:N21	1.347
C10-S22	1.824
S22-C3	1.824
N21:C16	1.309

angle	value (degrees)
C1-C2-C3	178.6
C2-C3-C4	112.3
C2-C3-S22	106.7
C4-C3-S22	111.6
C3-C4-C5	111.5
C4-C5-C6	113.2
C5-C6-C7	107.7
C5-C6-C10	113.1
C7-C6-C10	117.5
C6-C7-C8	119.7
C6-C7-O9	118.3
C8-C7-O9	121.5
C6-C10-C11	113.4
C6-C10-O15	105.0